Enthalpies of isomers of C5H13BO5, computed (isolated molecules, 298.15 K, ±2 kJ/mol)

{"isomer": "CO[C@@](O)(CCO)CB(O)O", "relative_enthalpy_kj_per_mol": 0.0}
{"isomer": "OCCC[C@@H](O)[C@@H](O)B(O)O", "relative_enthalpy_kj_per_mol": 7.8}
{"isomer": "COC(CB(O)O)(OC)OC", "relative_enthalpy_kj_per_mol": 51.0}
{"isomer": "OCCCOCOCB(O)O", "relative_enthalpy_kj_per_mol": 73.0}
{"isomer": "COCCOCOCB(O)O", "relative_enthalpy_kj_per_mol": 115.2}
{"isomer": "COCC(OC)(OC)B(O)O", "relative_enthalpy_kj_per_mol": 121.5}